Computed vibrations of C=Cc1ncc(C(=O)O)cn1, C7H6N2O2 (isolated molecules, harmonic)

Harmonic vibrations (cm^-1): 57, 69, 128, 154, 251, 259, 347, 403, 445, 481, 521, 598, 628, 648, 656, 734, 774, 847, 854, 976, 990, 1011, 1023, 1047, 1053, 1131, 1219, 1229, 1260, 1312, 1329, 1391, 1414, 1445, 1487, 1588, 1639, 1680, 1805, 3162, 3196, 3197, 3203, 3261, 3777
Zero-point energy: 327.1 kJ/mol
Entropy at 298.15 K (vibrations below 60 cm^-1 counted as 60): 402.1 J/(mol K)
Rotational constants (GHz): 3.649, 0.612, 0.524